## Bonds broken and formed (calculated, isolated molecules, 298.15 K, bond dissociation enthalpies in kcal/mol, ±0.6 kcal/mol)

CSc1ccc(C)[nH]1 + [H][H] -> C + CSc1ccc[nH]1: ΔH -9.3 kcal/mol
  broken: C-C in CSc1ccc(C)[nH]1 108.5, H-H in [H][H] 104.1
  formed: C-H in C 104.7, C-H in CSc1ccc[nH]1 117.2

Cc1ccc(-c2ccc(N)[nH]2)cc1 + N -> Cc1ccc(N)cc1 + Nc1ccc[nH]1: ΔH 10.4 kcal/mol
  broken: C-C in Cc1ccc(-c2ccc(N)[nH]2)cc1 126.4, N-H in N 107.2
  formed: C-N in Cc1ccc(N)cc1 103.7, C-H in Nc1ccc[nH]1 119.5

Cc1ccc(-c2ccc([N+](=O)[O-])cc2)[nH]1 + C -> Cc1ccc(-c2ccc(C)[nH]2)cc1 + O=[NH+][O-]: ΔH 5.7 kcal/mol
  broken: C-N in Cc1ccc(-c2ccc([N+](=O)[O-])cc2)[nH]1 74.9, C-H in C 104.7
  formed: C-C in Cc1ccc(-c2ccc(C)[nH]2)cc1 103.5, N-H in O=[NH+][O-] 70.4

Cc1ccc(Cc2ccccc2)[nH]1 + F -> FCc1ccc(Cc2ccccc2)[nH]1 + [H][H]: ΔH 21.7 kcal/mol
  broken: C-H in Cc1ccc(Cc2ccccc2)[nH]1 86.5, F-H in F 136.3
  formed: C-F in FCc1ccc(Cc2ccccc2)[nH]1 97.0, H-H in [H][H] 104.1